**Calculated isomers of C6H11NO3S (isolated molecules, 298.15 K, ±0.2 kcal/mol)**

isomer: ΔH relative to the lowest isomer listed (kcal/mol)
COCCC(=O)O/N=C\SC: 0.5
COCCC(=O)O/N=C/SC: 0.0